# Computed bond strengths (gas phase, 298.15 K, machine-learned potential, ±2 kJ/mol)

## CS(=O)(=O)C1COC(C#N)C1

bond	radicals formed	bond dissociation enthalpy (kJ/mol)
C-S	C[S](=O)=O + N#CC1C[CH]CO1	287.7
C-S	[CH3] + N#CC1CC([S](=O)=O)CO1	302.3
C-H	CS(=O)(=O)C1CO[C](C#N)C1 + [H]	357.5
C-H	CS(=O)(=O)C1[CH]OC(C#N)C1 + [H]	393.7
C-H	CS(=O)(=O)[C]1COC(C#N)C1 + [H]	410.2
C-H	CS(=O)(=O)C1[CH]C(C#N)OC1 + [H]	412.3
C-H	[CH2]S(=O)(=O)C1COC(C#N)C1 + [H]	435.2
C-C	CS(=O)(=O)C1C[CH]OC1 + [C]#N	465.0

## Cc1ccc(C2C3C=CC=CC32)cc1

bond	radicals formed	bond dissociation enthalpy (kJ/mol)
C-H	[CH2]c1ccc(C2C3C=CC=CC32)cc1 + [H]	372.0
C-H	Cc1ccc([C]2C3C=CC=CC23)cc1 + [H]	410.4
C-H	Cc1ccc(C2[C]3C=CC=CC32)cc1 + [H]	432.2
C-C	[CH3] + [c]1ccc(C2C3C=CC=CC32)cc1	432.7
C-H	Cc1ccc(C2C3[C]=CC=CC32)cc1 + [H]	460.9
C-H	Cc1c[c]c(C2C3C=CC=CC32)cc1 + [H]	467.9
C-H	Cc1ccc(C2C3C=[C]C=CC32)cc1 + [H]	468.4
C-H	Cc1[c]cc(C2C3C=CC=CC32)cc1 + [H]	470.0
C-C	Cc1cc[c]cc1 + [CH]1C2C=CC=CC12	474.8

## O=Cc1cccc(C=CC[N+](=O)[O-])c1

bond	radicals formed	bond dissociation enthalpy (kJ/mol)
C-N	[CH2]C=Cc1cccc(C=O)c1 + O=[N+][O-]	173.2
C-H	O=Cc1cccc(C=C[CH][N+](=O)[O-])c1 + [H]	332.9
C-H	O=[C]c1cccc(C=CC[N+](=O)[O-])c1 + [H]	381.6
C-C	[CH]=O + O=[N+]([O-])CC=Cc1c[c]ccc1	413.7
C-C	[CH]=Cc1cccc(C=O)c1 + [CH2][N+](=O)[O-]	420.6
C-H	O=Cc1cccc([C]=CC[N+](=O)[O-])c1 + [H]	439.3
C-H	O=Cc1cccc(C=[C]C[N+](=O)[O-])c1 + [H]	462.4
C-H	O=Cc1cc[c]c(C=CC[N+](=O)[O-])c1 + [H]	470.6
C-H	O=Cc1[c]c(C=CC[N+](=O)[O-])ccc1 + [H]	473.6
C-H	O=Cc1c[c]cc(C=CC[N+](=O)[O-])c1 + [H]	473.9
C-H	O=Cc1[c]ccc(C=CC[N+](=O)[O-])c1 + [H]	476.3
C-C	O=Cc1c[c]ccc1 + [CH]=CC[N+](=O)[O-]	491.0